## Geometry (computed, isolated molecules, Å, at the energy minimum)

30
C12H14O4
O 1.5076 -2.6337 2.0114
H 3.3256 -2.6192 1.1421
C -1.1302 -1.7788 -0.0035
C 3.7239 -1.2921 -0.2331
H -3.9600 3.9602 -0.4576
H 4.5701 -0.6874 0.1057
C 1.2025 -1.4479 -0.1062
C -0.0992 -0.7564 -0.4754
C -2.1551 1.1248 -0.9571
C 0.8000 -2.2298 1.1311
C -1.1973 1.3000 0.0368
H -1.3319 -2.5251 -0.7728
C 2.4288 -0.5678 0.1067
H -0.1748 -0.5370 -1.5408
H -2.2470 4.2494 1.3163
O 3.7942 -2.5995 0.2991
H 3.8113 -1.4013 -1.3156
H -3.8867 1.9538 -1.9016
O -0.1694 0.4337 0.2871
H 2.4477 -0.2322 1.1438
H -2.0590 -1.3233 0.3259
H -2.1510 0.2575 -1.5998
O -0.5349 -2.4262 1.1315
H -0.4829 2.5342 1.6246
H 1.4114 -2.1999 -0.8747
C -3.1881 3.2178 -0.3189
C -3.1455 2.0930 -1.1272
C -2.2258 3.3785 0.6767
H 2.3517 0.3272 -0.5119
C -1.2360 2.4272 0.8573
SMILES: O=C1OC[C@@H](Oc2ccccc2)[C@H]1CCO

26
C11H11ClO3
H 0.7459 4.2542 1.7704
C 2.4727 1.6211 0.5418
H -2.7771 -0.0410 -1.7444
C 0.3834 -2.6953 -0.1553
C -2.0054 -2.1918 0.3581
H 0.3282 -3.4654 0.6081
C -0.6185 -1.5987 0.1438
Cl 0.0440 -3.4916 -1.7207
O -0.9892 0.7486 -0.3860
O -2.3199 -2.9701 1.2087
H -1.1363 2.9464 0.8245
H -0.3134 -1.1213 1.0763
H 3.4788 1.2359 0.4540
C 0.9394 3.3117 1.2786
C -0.8294 -0.5461 -0.9441
H 1.6244 -0.0559 -0.4837
C -2.1792 -0.9242 -1.5435
H -0.0474 -0.5431 -1.7042
H -2.0604 -1.5222 -2.4439
O -2.8648 -1.7153 -0.5640
H 1.3951 -2.3063 -0.2152
C 2.2445 2.8320 1.1753
C 0.1191 1.3721 0.1154
H 3.0683 3.3971 1.5853
C -0.1192 2.5889 0.7547
C 1.4162 0.8806 0.0100
SMILES: O=C1OC[C@@H](Oc2ccccc2)[C@@H]1CCl

16
C5H5F3O2S
F 1.6728 1.5601 -1.1325
C 1.5508 0.5611 -0.2593
C -0.9935 0.1342 -0.4768
C -1.3282 -0.2939 0.9483
H -2.3836 -0.5047 1.0854
O 1.1885 -2.5294 0.2643
H -0.9985 0.4411 1.6798
O -0.5991 -1.5143 1.1490
H -0.6306 2.4196 0.0446
C 0.4338 -1.6084 0.2821
F 1.3226 1.1100 0.9478
F 2.7220 -0.0612 -0.1981
S -1.4304 1.8386 -0.8566
C 0.4371 -0.3901 -0.6531
H 0.6543 -0.7198 -1.6655
H -1.6182 -0.4430 -1.1594
SMILES: O=C1OC[C@@H](S)[C@H]1C(F)(F)F

16
C5H7ClO2S
H 0.4419 1.5148 1.8165
H -1.1989 0.8171 -0.3649
S -1.2043 -0.8674 2.0177
C 0.8261 0.9594 -0.9458
H -1.7855 0.3378 2.0804
H -1.6811 -1.4251 -1.2130
C 0.0869 -0.4018 0.8534
O 1.0728 1.3423 -2.0487
C -0.7882 -0.8974 -1.5352
H 0.6715 -1.3104 0.7063
H -0.9603 -0.4097 -2.4896
C -0.3643 0.1193 -0.5021
C 1.0051 0.7197 1.3252
H 1.8022 0.3818 1.9789
O 1.6005 1.2470 0.1280
Cl 0.4755 -2.1273 -1.8069
SMILES: O=C1OC[C@@H](S)[C@@H]1CCl

26
C11H12O2S
C -1.8102 -0.4722 0.8276
C -2.3111 1.5456 2.0434
C 1.4058 0.5090 -2.5225
C -0.9664 1.6672 2.3775
H 1.2947 -1.5672 1.3880
O 2.2730 1.0377 -1.5047
C -0.4581 -0.3566 1.1533
H -0.3801 0.2843 -1.3531
S -0.4793 -1.5548 -2.7779
C -2.7326 0.4711 1.2684
C -0.0455 0.7230 1.9365
H 0.0243 -2.2959 0.4081
H 0.9559 1.3438 -3.0504
C 0.5363 -1.3599 0.6326
C 2.2367 0.2431 -0.4061
H 1.8621 -1.7298 -1.0160
H -3.7767 0.3647 1.0097
O 2.9094 0.4533 0.5596
H 0.6005 -2.2550 -3.1496
H -3.0253 2.2794 2.3892
H -0.6325 2.4970 2.9844
H 0.9999 0.8214 2.1963
H -2.1408 -1.3098 0.2252
H 2.0001 -0.0870 -3.2174
C 0.4028 -0.3530 -1.7686
C 1.2570 -0.8993 -0.6334
SMILES: O=C1OC[C@@H](S)[C@@H]1Cc1ccccc1

26
C11H12O2S
C -0.2003 -0.6785 2.1060
C -2.4053 0.9952 1.9361
H -0.1002 -2.2763 -0.1184
O 2.3375 -0.4752 -2.7441
C -0.8471 -0.5256 0.8780
C 1.6197 -1.3479 -1.9875
C -0.6465 -0.0029 3.2352
H -0.2429 0.2643 -3.4253
C 2.2094 0.8513 -2.2037
H 1.6849 -0.5693 -0.0432
H 3.0555 1.0418 -1.5404
C 0.8973 0.8334 -1.4260
H 0.8645 1.5955 -0.6509
C -1.7520 0.8385 3.1522
C -1.9542 0.3178 0.8064
H -2.1028 1.3624 4.0298
H -1.0794 -1.2289 -1.1322
H -0.1372 -0.1370 4.1792
H -2.4633 0.4438 -0.1398
C 0.9491 -0.5869 -0.8574
O 1.5672 -2.5168 -2.2290
H 2.2189 1.5511 -3.0320
H -3.2686 1.6417 1.8646
S -0.5314 1.1826 -2.4927
C -0.3271 -1.2338 -0.3448
H 0.6542 -1.3403 2.1798
SMILES: O=C1OC[C@@H](S)[C@H]1Cc1ccccc1